Bonds broken and formed (calculated, gas phase, 298.15 K, bond dissociation enthalpies in kcal/mol, ±0.5 kcal/mol)

CC(=O)OC1CCC1=O + [H][H] -> O=C1CCC1 + CC(=O)O: ΔH -17.4 kcal/mol
  broken: C-O in CC(=O)OC1CCC1=O 81.3, H-H in [H][H] 104.1
  formed: C-H in O=C1CCC1 93.5, O-H in CC(=O)O 109.3

CC(C)C(C=O)CCl + BrBr -> CC(C)C(Br)CCl + O=CBr: ΔH -12.3 kcal/mol
  broken: C-C in CC(C)C(C=O)CCl 79.4, Br-Br in BrBr 46.0
  formed: C-Br in CC(C)C(Br)CCl 70.0, C-Br in O=CBr 67.7